Bond dissociation enthalpy by substituent (computed, gas phase, 298.15 K, from a machine-learned potential, ±0.03 eV)

substituent,molecule,product,bond dissociation enthalpy (eV)
methylsulfonyl,CS(=O)(=O)c1ccc2cccc(CN)c2c1,CS(=O)(=O)c1[c]cc2cccc(CN)c2c1 + [H],4.969
fluoro,NCc1cccc2ccc(F)cc12,NCc1cccc2c[c]c(F)cc12 + [H],4.990
isopropyl,CC(C)c1ccc2cccc(CN)c2c1,CC(C)c1[c]cc2cccc(CN)c2c1 + [H],4.861
ethyl,CCc1ccc2cccc(CN)c2c1,CCc1[c]cc2cccc(CN)c2c1 + [H],4.883
tert-butyl,CC(C)(C)c1ccc2cccc(CN)c2c1,CC(C)(C)c1[c]cc2cccc(CN)c2c1 + [H],4.832
chloro,NCc1cccc2ccc(Cl)cc12,NCc1cccc2c[c]c(Cl)cc12 + [H],4.963
acetoxy,CC(=O)Oc1ccc2cccc(CN)c2c1,CC(=O)Oc1[c]cc2cccc(CN)c2c1 + [H],4.969
dimethylamino,CN(C)c1ccc2cccc(CN)c2c1,CN(C)c1[c]cc2cccc(CN)c2c1 + [H],4.806

substituent,molecule,product,bond dissociation enthalpy (eV)
phenyl,NC(=O)c1cccc(C(=O)Cc2ccccc2)c1,NC(=O)c1cc[c]c(C(=O)Cc2ccccc2)c1 + [H],4.873
acetamido,CC(=O)NCC(=O)c1cccc(C(N)=O)c1,CC(=O)NCC(=O)c1[c]ccc(C(N)=O)c1 + [H],4.943
tert-butyl,CC(C)(C)CC(=O)c1cccc(C(N)=O)c1,CC(C)(C)CC(=O)c1[c]ccc(C(N)=O)c1 + [H],4.838
methylsulfonyl,CS(=O)(=O)CC(=O)c1cccc(C(N)=O)c1,CS(=O)(=O)CC(=O)c1[c]ccc(C(N)=O)c1 + [H],4.930
chloro,NC(=O)c1cccc(C(=O)CCl)c1,NC(=O)c1cc[c]c(C(=O)CCl)c1 + [H],4.875
aminomethyl,NCCC(=O)c1cccc(C(N)=O)c1,NCCC(=O)c1[c]ccc(C(N)=O)c1 + [H],4.876
bromo,NC(=O)c1cccc(C(=O)CBr)c1,NC(=O)c1cc[c]c(C(=O)CBr)c1 + [H],4.868
amino,NCC(=O)c1cccc(C(N)=O)c1,NCC(=O)c1[c]ccc(C(N)=O)c1 + [H],4.852